**Reaction enthalpies from bond strengths, computed (gas phase, 298.15 K, bond dissociation enthalpies in kJ/mol, ±2 kJ/mol)**

N#CCC#CCC1CC1 + CCl (chloromethane) -> CC1CC1 (methylcyclopropane) + N#CCC#CCCl: ΔH 13.4 kJ/mol
  broken: C-C in N#CCC#CCC1CC1 368.4, C-Cl in CCl (chloromethane) 349.7
  formed: C-C in CC1CC1 (methylcyclopropane) 412.3, C-Cl in N#CCC#CCCl 292.4